Computed vibrations (gas phase, harmonic)

**CC(C)[C@@H]1CN[C@@H](NC(=O)[C@@H]2CC[C@H]3CCC[C@@H]3O2)SC1, C16H28N2O2S**

Frequencies (harmonic, cm-1): 20, 25, 33, 54, 64, 83, 90, 124, 138, 160, 178, 192, 213, 232, 252, 254, 275, 294, 313, 333, 345, 353, 368, 406, 421, 452, 458, 471, 498, 519, 542, 559, 590, 617, 640, 691, 705, 762, 769, 821, 827, 846, 851, 865, 876, 889, 903, 913, 924, 932, 951, 971, 972, 986, 995, 1022, 1026, 1041, 1065, 1089, 1100, 1116, 1126, 1141, 1143, 1151, 1167, 1168, 1176, 1184, 1204, 1206, 1214, 1239, 1243, 1258, 1270, 1280, 1281, 1282, 1307, 1312, 1317, 1325, 1331, 1335, 1341, 1347, 1356, 1372, 1378, 1382, 1389, 1392, 1407, 1410, 1417, 1425, 1426, 1471, 1486, 1491, 1494, 1494, 1499, 1504, 1506, 1514, 1515, 1518, 1523, 1572, 1743, 2948, 2998, 3002, 3006, 3016, 3021, 3025, 3030, 3032, 3037, 3040, 3043, 3052, 3058, 3073, 3081, 3092, 3095, 3100, 3105, 3108, 3109, 3112, 3113, 3114, 3126, 3504, 3627
Zero-point energy: 273.3 kcal/mol
Entropy at 298.15 K (vibrations below 60 cm^-1 counted as 60): 627.0 J/(mol K)
Rotational constants (GHz): 0.871, 0.101, 0.096

**CC(C)[C@@H]1CN[C@@H](NC(=O)[C@H]2CC[C@H]3CCC[C@@H]3O2)SC1, C16H28N2O2S**

Frequencies (harmonic, cm-1): 18, 32, 37, 69, 81, 93, 96, 102, 130, 145, 197, 214, 226, 239, 262, 285, 298, 304, 325, 337, 346, 373, 382, 404, 413, 471, 485, 508, 520, 540, 558, 590, 594, 619, 635, 656, 676, 713, 770, 770, 820, 841, 859, 872, 888, 903, 909, 910, 920, 928, 942, 964, 970, 983, 993, 1024, 1027, 1037, 1052, 1074, 1092, 1110, 1116, 1133, 1138, 1147, 1160, 1168, 1170, 1194, 1203, 1205, 1228, 1237, 1247, 1255, 1269, 1279, 1282, 1283, 1312, 1317, 1324, 1328, 1336, 1340, 1345, 1357, 1358, 1366, 1376, 1384, 1387, 1392, 1400, 1410, 1422, 1428, 1429, 1476, 1479, 1487, 1494, 1498, 1502, 1503, 1504, 1512, 1514, 1522, 1523, 1557, 1733, 2955, 2996, 3001, 3002, 3028, 3031, 3036, 3044, 3046, 3049, 3058, 3066, 3070, 3072, 3072, 3085, 3092, 3098, 3099, 3105, 3108, 3109, 3118, 3122, 3124, 3126, 3504, 3612
Zero-point energy: 273.7 kcal/mol
Entropy at 298.15 K (vibrations below 60 cm^-1 counted as 60): 618.0 J/(mol K)
Rotational constants (GHz): 0.557, 0.150, 0.140